## Reaction energies (calculated, gas phase, 298.15 K, ±0.7 kcal/mol)

reaction	type	heat of reaction (kcal/mol)	Gibbs energy of reaction (kcal/mol)
CN(C)COC(=O)C=CC=O + hydrogen bromide, Br ⇌ CN(C)COC(=O)C(Br)CC=O	addition of hydrogen bromide to the C=C bond	-13.5	-2.6